**Conformers, calculated (gas phase, atoms numbered as in the SMILES, hydrogens last, from a machine-learned potential, ±0.1 kcal/mol)**

**CC(=O)CCC(=N)OCc1cccs1**

conformer: shape | relative energy (kcal/mol)
1: C1-C2-C4-C5 -167°; C2-C4-C5-C6 74°; C4-C5-C6-N7 -93°; C5-C6-O8-C9 -178°; C6-O8-C9-C10 180° | 0.00
2: C1-C2-C4-C5 176°; C2-C4-C5-C6 177°; C4-C5-C6-N7 120°; C5-C6-O8-C9 179°; C6-O8-C9-C10 -177° | 0.20
3: C1-C2-C4-C5 179°; C2-C4-C5-C6 -179°; C4-C5-C6-N7 -118°; C5-C6-O8-C9 179°; C6-O8-C9-C10 179° | 0.28
4: C1-C2-C4-C5 -61°; C2-C4-C5-C6 -61°; C4-C5-C6-N7 -103°; C5-C6-O8-C9 -167°; C6-O8-C9-C10 172° | 0.71

**CC(=O)CCOC(=N)CC(=O)O**

1: C1-C2-C4-C5 -179°; C2-C4-C5-O6 -180°; C4-C5-O6-C7 -180°; C5-O6-C7-N8 0°; O6-C7-C9-C10 -176°; hydrogen bond O12-H···N8 1.73 Å | 0.00
2: C1-C2-C4-C5 -176°; C2-C4-C5-O6 -174°; C4-C5-O6-C7 -77°; C5-O6-C7-N8 -5°; O6-C7-C9-C10 -75° | 0.47
3: C1-C2-C4-C5 -178°; C2-C4-C5-O6 174°; C4-C5-O6-C7 81°; C5-O6-C7-N8 -6°; O6-C7-C9-C10 -72° | 1.43
4: C1-C2-C4-C5 163°; C2-C4-C5-O6 -68°; C4-C5-O6-C7 -82°; C5-O6-C7-N8 5°; O6-C7-C9-C10 75° | 1.46
5: C1-C2-C4-C5 -93°; C2-C4-C5-O6 173°; C4-C5-O6-C7 -80°; C5-O6-C7-N8 -6°; O6-C7-C9-C10 -76° | 1.55

**CC(=O)COC(=N)CC(C)(C)C**

1: C1-C2-C4-O5 23°; C2-C4-O5-C6 74°; C4-O5-C6-N7 -3°; O5-C6-C8-C9 -90°; C6-C8-C9-C10 56° | 0.00
2: C1-C2-C4-O5 -14°; C2-C4-O5-C6 176°; C4-O5-C6-N7 3°; O5-C6-C8-C9 92°; C6-C8-C9-C10 -173° | 0.06
3: C1-C2-C4-O5 8°; C2-C4-O5-C6 -175°; C4-O5-C6-N7 -3°; O5-C6-C8-C9 -88°; C6-C8-C9-C10 57° | 0.07
4: C1-C2-C4-O5 176°; C2-C4-O5-C6 -74°; C4-O5-C6-N7 -4°; O5-C6-C8-C9 -82°; C6-C8-C9-C10 65° | 0.68